# Geometry, calculated (isolated molecules, Å, at the energy minimum)

## COc1ccc(C(C)=N)cc1, C9H11NO

22
COc1ccc(C(C)=N)cc1 C9H11NO
H 0.409 3.826 -1.046
C -0.297 -1.053 0.124
C 0.862 -3.127 -0.831
H 1.468 -0.654 -1.035
O -0.574 3.066 0.617
H -1.027 -4.211 0.357
H 0.775 -4.211 -0.846
H -2.183 1.385 1.576
C -1.328 -0.452 0.864
C -0.421 1.733 0.416
H 0.114 4.926 0.318
H 0.837 -2.760 -1.857
C -1.391 0.916 1.009
H 1.394 3.699 0.433
H 1.832 -2.860 -0.411
H -2.073 -1.090 1.317
C 0.608 1.159 -0.320
C 0.659 -0.229 -0.458
C 0.399 3.917 0.041
H 1.369 1.765 -0.787
C -0.257 -2.527 -0.022
N -1.174 -3.221 0.540

Rotational constants (GHz): 3.268, 0.581, 0.496

## CC(=O)c1cc(C(C)(C)C)on1, C9H13NO2

25
CC(=O)c1cc(C(C)(C)C)on1 C9H13NO2
C -1.364 -2.518 -1.751
C 0.144 0.214 0.119
H 0.190 -3.592 -2.741
H 2.068 1.755 2.483
H -1.576 1.665 1.650
C -0.572 -1.414 -1.145
H 2.621 0.879 1.050
H -1.779 -0.727 0.609
O -2.424 -2.828 -1.249
H -0.380 2.215 2.826
H 1.417 2.564 -0.430
O 1.037 -0.023 -0.872
C 0.490 1.307 1.082
H 0.880 3.427 1.017
C -0.799 -3.194 -2.965
C -0.902 -0.640 -0.002
H -0.673 -2.468 -3.767
N 0.576 -1.056 -1.668
H -0.303 2.887 -0.182
C -0.623 1.422 2.119
C 1.814 0.967 1.774
H 1.736 0.027 2.320
H -0.739 0.493 2.678
C 0.630 2.627 0.319
H -1.470 -3.988 -3.274

Rotational constants (GHz): 2.242, 0.502, 0.452

## O=C(/C=C(/O)c1ccc(Cl)cc1)CBr, C10H8BrClO2

22
O=C(/C=C(/O)c1ccc(Cl)cc1)CBr C10H8BrClO2
H 1.646 0.651 0.117
C -0.564 3.107 0.812
C -0.349 -0.633 -1.190
H 1.537 -3.542 1.865
H 1.521 2.855 1.242
C -1.703 2.583 0.219
Cl -0.651 4.639 1.608
C 0.170 -1.799 -0.757
Br 2.903 -3.551 -0.218
C 0.621 -2.071 0.608
H 0.222 -2.610 -1.470
C -0.419 0.647 -0.459
H -2.635 3.125 0.266
C 0.713 1.194 0.143
C -1.623 1.353 -0.424
C 1.267 -3.427 0.823
C 0.647 2.425 0.776
O -0.868 -0.613 -2.443
O 0.491 -1.326 1.562
H 0.630 -4.239 0.483
H -1.043 0.300 -2.689
H -2.511 0.930 -0.874

Rotational constants (GHz): 1.047, 0.170, 0.157